Geometry (computed, isolated molecules, Å, at the energy minimum):

21
C7H10O3S
H -0.892 -0.288 3.531
C -1.606 -0.140 0.932
C -0.836 -0.697 -0.248
O 1.652 0.508 -1.964
O -1.226 -0.663 -1.388
O 1.532 -0.979 -3.637
H 2.170 -2.393 -1.394
C -0.525 0.598 3.031
H 0.358 1.743 0.176
H 1.700 -0.172 -4.139
H 0.496 -2.466 -1.954
C -0.289 2.034 1.007
H -2.487 0.348 0.514
C 1.239 -1.833 -1.476
H -1.929 -0.977 1.553
H 0.271 2.693 1.666
C 1.485 -0.618 -2.342
S 0.735 -1.411 0.189
H -1.126 2.593 0.584
H 0.063 1.294 3.614
C -0.784 0.827 1.743

Structure: C=C(C)CC(=O)SCC(=O)O

33
C16H15NS
C -0.267 1.261 1.482
C 1.538 -2.977 -2.621
C -0.068 -3.914 -4.149
C 1.611 2.408 2.419
H -2.670 3.498 3.793
H -0.330 -4.638 -4.907
C 1.205 -3.913 -3.592
C 2.430 1.699 1.557
S -2.731 1.353 2.811
C 0.175 -0.316 -0.415
H -1.399 -1.297 -2.462
C -1.737 0.925 1.372
C -0.619 2.983 3.357
H 2.065 -1.021 -0.919
C -2.092 3.025 3.002
C -0.668 -2.036 -2.760
H 1.938 -4.640 -3.912
H -0.223 4.000 3.408
H -2.170 1.400 0.489
H -0.510 2.547 4.352
C 0.607 -2.032 -2.180
C 1.006 -1.086 -1.137
H -1.988 -2.953 -4.171
H 3.502 1.844 1.573
C 0.234 2.195 2.393
H -2.265 3.580 2.078
N 1.968 0.830 0.664
H -0.890 -0.379 -0.587
H 2.530 -2.976 -2.188
H -1.865 -0.150 1.257
C -1.001 -2.968 -3.731
C 0.646 0.622 0.613
H 2.037 3.126 3.108

Structure: C(=C\c1nccc2c1CSCC2)/c1ccccc1

17
C5H9F2N
H -1.353 1.141 1.851
H -2.691 -0.627 -0.047
F 1.915 1.587 -1.194
N -2.576 -0.206 0.865
C 0.797 -0.193 -0.158
F 0.893 0.144 -2.472
H -1.395 1.430 0.124
C 1.959 -1.142 -0.147
H -3.404 0.344 1.047
H 2.900 -0.596 -0.097
C 0.806 0.797 -1.276
H 1.895 -1.808 0.710
H 1.977 -1.741 -1.056
C -1.384 0.642 0.881
H -0.109 -0.995 1.528
C -0.171 -0.228 0.763
H -0.060 1.449 -1.322

Structure: C/C(=C/CN)C(F)F

15
C5H6ClNOS
C 0.491 -1.238 0.714
H -2.217 3.200 -1.501
H 2.095 -2.252 -0.279
S -2.009 0.385 0.500
H 0.211 -0.890 1.711
H 2.598 -1.266 1.100
C -1.898 2.315 -0.970
C -0.604 1.761 -1.065
O 0.604 -0.103 -0.154
H 1.778 -2.810 1.369
C 1.826 -1.933 0.725
N -2.751 1.695 -0.180
C -0.494 0.640 -0.279
Cl 0.669 2.386 -2.025
H -0.300 -1.891 0.335

Structure: CCOc1sncc1Cl

15
C5H8N2
H -0.884 -1.668 -1.021
H 0.679 -0.054 -2.047
N -2.385 2.605 2.116
H 1.476 -1.552 -1.576
C -1.118 0.471 1.380
C -0.991 0.130 0.092
H -0.688 -0.132 2.167
C -0.235 -1.064 -0.384
H -1.432 0.773 -0.662
C -1.822 1.649 1.782
H 1.570 0.903 0.010
H 2.800 0.241 -0.819
N 1.951 0.024 -0.316
C 0.998 -0.654 -1.186
H 0.079 -1.673 0.464

Structure: N#C/C=C/CCN

15
C5H8N2
H 1.154 -1.911 -0.110
H -1.107 -1.406 0.492
H 0.220 0.775 -1.232
C -0.269 1.323 1.332
C -1.357 1.771 0.518
N -0.871 -1.651 -0.460
N -2.245 2.122 -0.139
H -1.500 -1.127 -1.056
C 0.874 0.179 -0.594
H 0.723 -1.606 -1.779
C 0.752 0.619 0.824
H -0.312 1.583 2.379
C 0.510 -1.308 -0.753
H 1.529 0.304 1.511
H 1.901 0.330 -0.932

Structure: N#C/C=C\CCN